**Conformers, computed (gas phase, atoms numbered as in the SMILES, hydrogens last, ±0.1 kcal/mol)**

C=Cc1nnc(/C=C\c2cccc([N+](=O)[O-])c2)o1

{"conformer": "1", "shape": "C1-C2-C3-N4 -178°; N5-C6-C7-C8 176°; C7-C8-C9-C10 139°; C12-C13-N14-O15 -179°", "relative_energy_kcal_per_mol": 0.00}
{"conformer": "2", "shape": "C1-C2-C3-N4 -178°; N5-C6-C7-C8 176°; C7-C8-C9-C10 136°; C12-C13-N14-O15 -2°", "relative_energy_kcal_per_mol": 0.02}
{"conformer": "3", "shape": "C1-C2-C3-N4 -179°; N5-C6-C7-C8 174°; C7-C8-C9-C10 -49°; C12-C13-N14-O15 3°", "relative_energy_kcal_per_mol": 0.27}
{"conformer": "4", "shape": "C1-C2-C3-N4 2°; N5-C6-C7-C8 177°; C7-C8-C9-C10 141°; C12-C13-N14-O15 3°", "relative_energy_kcal_per_mol": 1.43}
{"conformer": "5", "shape": "C1-C2-C3-N4 0°; N5-C6-C7-C8 172°; C7-C8-C9-C10 -48°; C12-C13-N14-O15 3°", "relative_energy_kcal_per_mol": 1.76}

COC(=O)c1cccc(CCC(C)C)c1

{"conformer": "1", "shape": "C1-O2-C3-O4 -1°; O2-C3-C5-C6 -1°; C8-C9-C10-C11 70°; C9-C10-C11-C12 61°; C10-C11-C12-C13 -175°", "relative_energy_kcal_per_mol": 0.00}
{"conformer": "2", "shape": "C1-O2-C3-O4 0°; O2-C3-C5-C6 -1°; C8-C9-C10-C11 -109°; C9-C10-C11-C12 61°; C10-C11-C12-C13 63°", "relative_energy_kcal_per_mol": 0.03}
{"conformer": "3", "shape": "C1-O2-C3-O4 0°; O2-C3-C5-C6 -180°; C8-C9-C10-C11 68°; C9-C10-C11-C12 59°; C10-C11-C12-C13 -175°", "relative_energy_kcal_per_mol": 0.06}
{"conformer": "4", "shape": "C1-O2-C3-O4 0°; O2-C3-C5-C6 -179°; C8-C9-C10-C11 109°; C9-C10-C11-C12 -61°; C10-C11-C12-C13 174°", "relative_energy_kcal_per_mol": 0.10}
{"conformer": "5", "shape": "C1-O2-C3-O4 0°; O2-C3-C5-C6 0°; C8-C9-C10-C11 88°; C9-C10-C11-C12 176°; C10-C11-C12-C13 -174°", "relative_energy_kcal_per_mol": 0.24}

CC(=O)O/N=C/C1CCC1

{"conformer": "1", "shape": "C1-C2-O4-N5 0°; C2-O4-N5-C6 -180°; N5-C6-C7-C8 129°", "relative_energy_kcal_per_mol": 0.00}
{"conformer": "2", "shape": "C1-C2-O4-N5 177°; C2-O4-N5-C6 175°; N5-C6-C7-C8 128°", "relative_energy_kcal_per_mol": 0.29}
{"conformer": "3", "shape": "C1-C2-O4-N5 0°; C2-O4-N5-C6 179°; N5-C6-C7-C8 -110°", "relative_energy_kcal_per_mol": 0.33}
{"conformer": "4", "shape": "C1-C2-O4-N5 -177°; C2-O4-N5-C6 -178°; N5-C6-C7-C8 4°", "relative_energy_kcal_per_mol": 0.52}

CC(=O)O/N=C\C1CCC1

{"conformer": "1", "shape": "C1-C2-O4-N5 -1°; C2-O4-N5-C6 180°; N5-C6-C7-C8 70°", "relative_energy_kcal_per_mol": 0.00}
{"conformer": "2", "shape": "C1-C2-O4-N5 -180°; C2-O4-N5-C6 180°; N5-C6-C7-C8 -175°", "relative_energy_kcal_per_mol": 0.91}
{"conformer": "3", "shape": "C1-C2-O4-N5 -1°; C2-O4-N5-C6 179°; N5-C6-C7-C8 175°", "relative_energy_kcal_per_mol": 0.97}
{"conformer": "4", "shape": "C1-C2-O4-N5 0°; C2-O4-N5-C6 180°; N5-C6-C7-C8 54°", "relative_energy_kcal_per_mol": 1.29}